Reaction energies (calculated, gas phase, 298.15 K, ±0.03 eV)

reaction: ΔH (eV), ΔG (eV)
N#CC1CCCCCN1 + chlorine (ClCl) ⇌ N#CC1CCCCC(Cl)N1 + hydrogen chloride (Cl): -1.470, -1.445
N#CC1CCCCCN1 + water (O) ⇌ NC(=O)C1CCCCCN1: -0.891, -0.391